Geometry (calculated, isolated molecules, Å, at the energy minimum):

C[C@@H](/C=C/c1ccccc1)N1CSC[C@H]1C(N)=O, C14H18N2OS:

36
C14H18N2OS
H -0.25 0.11 -3.35
C 1.45 -2.40 -4.86
H -1.70 1.62 2.80
C -0.09 -1.34 -1.02
H 0.65 4.54 2.56
H -2.47 1.63 0.19
N -0.17 1.13 1.45
C 1.58 -3.26 -3.78
H -0.13 -2.16 -0.31
H -0.10 0.67 4.75
C 1.19 0.65 1.63
H 1.84 -2.68 -5.83
H 0.67 -0.52 -5.54
C 1.07 -2.90 -2.54
C -0.47 -0.13 -0.60
C -0.63 1.44 2.81
H 1.84 1.49 1.85
H 1.17 -3.57 -1.69
O 0.15 2.99 4.49
H -3.02 -0.04 -0.01
S 1.20 -0.50 3.06
H -2.98 0.67 1.60
C 0.42 -1.68 -2.36
H -1.02 -0.81 1.32
N 0.23 3.66 2.32
H 1.54 0.14 0.74
C -1.02 0.13 0.77
C 0.79 -1.19 -4.70
H 2.08 -4.21 -3.90
C -0.29 0.29 3.76
H -1.09 -0.44 3.79
C 0.28 -0.83 -3.46
H 0.17 3.35 1.37
C -2.46 0.64 0.64
C -0.02 2.76 3.30
H -0.41 0.74 -1.26

Rotational constants (GHz): 0.886, 0.160, 0.152

O=C(c1nnn[nH]1)c1ccccc1C(F)(F)F, C9H5F3N4O:

22
C9H5F3N4O
C 0.74 -1.44 1.64
C 0.01 1.24 -0.91
C 1.05 -0.64 0.43
C 1.17 2.17 -0.65
F 2.23 1.89 -1.42
F 1.57 2.12 0.62
O 2.22 -0.53 0.11
C -1.20 -0.82 -0.57
N 1.72 -2.03 2.34
H -2.93 1.27 -2.59
N -0.09 -2.45 3.32
N -0.40 -1.69 2.24
H -0.97 2.70 -2.13
C -0.07 -0.04 -0.34
H -3.09 -0.98 -1.57
C -1.03 1.70 -1.71
F 0.83 3.44 -0.91
C -2.23 -0.36 -1.39
H 2.71 -2.02 2.17
H -1.28 -1.79 -0.11
C -2.14 0.90 -1.96
N 1.18 -2.66 3.39

Rotational constants (GHz): 0.796, 0.349, 0.269